## Reaction energies, computed (gas phase, 298.15 K, machine-learned potential, ±0.6 kcal/mol)

reaction,heat of reaction (kcal/mol)
CC(CCF)C(C)(C)C + ClCl (chlorine) = CC(C(Cl)CF)C(C)(C)C + Cl (hydrogen chloride),-29.1
CC(CCF)C(C)(C)C + ClCl (chlorine) = CC(CC(F)Cl)C(C)(C)C + Cl (hydrogen chloride),-31.8
CC(CCF)C(C)(C)C + C (methane) = CCC(C)C(C)(C)C + CF (fluoromethane),6.7
CC(CCF)C(C)(C)C + C (methane) = CC (ethane) + CC(C)C(C)CCF,4.0